Computed proton affinities (isolated molecules, 298.15 K, ±0.5 kcal/mol)

COC(=O)C1CCC(=O)C([N+](=O)[O-])C1

| ion formed | atom | proton affinity (kcal/mol) |
| --- | --- | --- |
| COC(=O)C1CCC(=[OH+])C([N+](=O)[O-])C1 | O | 195.3 |
| COC(=[OH+])C1CCC(=O)C([N+](=O)[O-])C1 | O | 192.4 |

O=C(O)COC(=O)C(O)Cc1ccccc1

| ion formed | atom | proton affinity (kcal/mol) |
| --- | --- | --- |
| O=C(O)COC(=[OH+])C(O)Cc1ccccc1 | O | 204.7 |
| O=C(O)COC(=O)C([OH2+])Cc1ccccc1 | O | 202.4 |
| O=C(OCC(O)=[OH+])C(O)Cc1ccccc1 | O | 199.5 |
| O=C(O)C[OH+]C(=O)C(O)Cc1ccccc1 | O | 187.9 |

CCC1Cc2[nH]nnc21

| ion formed | atom | proton affinity (kcal/mol) |
| --- | --- | --- |
| CCC1Cc2[nH]n[nH+]c21 | N | 222.2 |
| CCC1Cc2[nH][nH+]nc21 | N | 211.2 |

C#Cc1ccnc(C=C)n1

| ion formed | atom | proton affinity (kcal/mol) |
| --- | --- | --- |
| C#Cc1ccnc(C=C)[nH+]1 | N | 219.2 |
| C#Cc1cc[nH+]c(C=C)n1 | N | 219.1 |

C=CC1CCCC(O)N1

| ion formed | atom | proton affinity (kcal/mol) |
| --- | --- | --- |
| C=CC1CCCC(O)[NH2+]1 | N | 226.3 |